# Reaction enthalpies from bond strengths (calculated, isolated molecules, 298.15 K, bond dissociation enthalpies in kJ/mol, ±2 kJ/mol)

CCC1CN1CCl + hydrogen peroxide (OO) -> methanol (CO) + OCC1CN1CCl: ΔH -188.3 kJ/mol
  broken: C-C in CCC1CN1CCl 368.9, O-O in hydrogen peroxide (OO) 209.5
  formed: C-O in methanol (CO) 384.1, C-O in OCC1CN1CCl 382.6

C#CCOc1nncs1 + methane (C) -> methoxymethylacetylene (C#CCOC) + c1nncs1: ΔH 45.6 kJ/mol
  broken: O-C in C#CCOc1nncs1 440.5, C-H in methane (C) 438.0
  formed: O-C in methoxymethylacetylene (C#CCOC) 355.0, C-H in c1nncs1 477.9